Conformers, calculated (isolated molecules, atoms numbered as in the SMILES, hydrogens last, machine-learned potential, ±0.4 kJ/mol)

**F[C@@H](Cl)C1CC1**

conformer	shape	energy above the lowest (kJ/mol)
1	F1-C2-C4-C5 155°	0.00
2	F1-C2-C4-C5 -84°	1.68

**CP(C)[C@@H](O)Cc1ccc([N+](=O)[O-])cc1**

conformer	shape	energy above the lowest (kJ/mol)
1	C1-P2-C4-O5 -49°; P2-C4-O5-H23 -175°; P2-C4-C6-C7 175°; C4-C6-C7-C8 94°; C9-C10-N11-O12 0°	0.00
2	C1-P2-C4-O5 -37°; P2-C4-O5-H23 61°; P2-C4-C6-C7 -63°; C4-C6-C7-C8 96°; C9-C10-N11-O12 179°	1.26
3	C1-P2-C4-O5 68°; P2-C4-O5-H23 59°; P2-C4-C6-C7 -64°; C4-C6-C7-C8 -85°; C9-C10-N11-O12 -178°	2.93
4	C1-P2-C4-O5 65°; P2-C4-O5-H23 -178°; P2-C4-C6-C7 -180°; C4-C6-C7-C8 92°; C9-C10-N11-O12 179°	3.80
5	C1-P2-C4-O5 -37°; P2-C4-O5-H23 -162°; P2-C4-C6-C7 -56°; C4-C6-C7-C8 102°; C9-C10-N11-O12 0°	4.81

**O=C(/C=C/[N+](=O)[O-])OCc1ccco1**

conformer	shape	energy above the lowest (kJ/mol)
1	O1-C2-C3-C4 -1°; C3-C4-N5-O6 -180°; O1-C2-O8-C9 -2°; C2-O8-C9-C10 -81°; O8-C9-C10-C11 95°	0.00
2	O1-C2-C3-C4 2°; C3-C4-N5-O6 1°; O1-C2-O8-C9 -3°; C2-O8-C9-C10 -80°; O8-C9-C10-C11 94°	0.03
3	O1-C2-C3-C4 -175°; C3-C4-N5-O6 -180°; O1-C2-O8-C9 3°; C2-O8-C9-C10 81°; O8-C9-C10-C11 -96°	1.45
4	O1-C2-C3-C4 -1°; C3-C4-N5-O6 0°; O1-C2-O8-C9 1°; C2-O8-C9-C10 178°; O8-C9-C10-C11 105°	2.74

**O=C(/C=C\[N+](=O)[O-])OCc1ccco1**

conformer	shape	energy above the lowest (kJ/mol)
1	O1-C2-C3-C4 98°; C3-C4-N5-O6 177°; O1-C2-O8-C9 -3°; C2-O8-C9-C10 83°; O8-C9-C10-C11 -95°	0.00
2	O1-C2-C3-C4 106°; C3-C4-N5-O6 169°; O1-C2-O8-C9 -6°; C2-O8-C9-C10 -179°; O8-C9-C10-C11 103°	1.81
3	O1-C2-C3-C4 103°; C3-C4-N5-O6 -8°; O1-C2-O8-C9 -7°; C2-O8-C9-C10 179°; O8-C9-C10-C11 100°	1.82
4	O1-C2-C3-C4 -105°; C3-C4-N5-O6 12°; O1-C2-O8-C9 7°; C2-O8-C9-C10 -178°; O8-C9-C10-C11 106°	3.21

**CC(=O)CC(=N)OCB(O)O**

conformer	shape	energy above the lowest (kJ/mol)
1	C1-C2-C4-C5 56°; C2-C4-C5-N6 -122°; C4-C5-O7-C8 -180°; C5-O7-C8-B9 -180°; O7-C8-B9-O10 -1°	0.00
2	C1-C2-C4-C5 -62°; C2-C4-C5-N6 -83°; C4-C5-O7-C8 -177°; C5-O7-C8-B9 179°; O7-C8-B9-O10 -180°	1.97
3	C1-C2-C4-C5 71°; C2-C4-C5-N6 75°; C4-C5-O7-C8 175°; C5-O7-C8-B9 68°; O7-C8-B9-O10 23°	3.97
4	C1-C2-C4-C5 74°; C2-C4-C5-N6 83°; C4-C5-O7-C8 177°; C5-O7-C8-B9 53°; O7-C8-B9-O10 -150°	15.78

**C=C[C@@H](N/C=C\[N+](=O)[O-])N(C)C**

conformer	shape	energy above the lowest (kJ/mol)
1	C1-C2-C3-N4 12°; C2-C3-N4-C5 -137°; C3-N4-C5-C6 -174°; C5-C6-N7-O8 0°; C2-C3-N10-C11 169°; hydrogen bond N4-H···O8 1.94 Å	0.00
2	C1-C2-C3-N4 -149°; C2-C3-N4-C5 -141°; C3-N4-C5-C6 -171°; C5-C6-N7-O8 0°; C2-C3-N10-C11 -71°; hydrogen bond N4-H···O8 1.95 Å	5.31
3	C1-C2-C3-N4 -147°; C2-C3-N4-C5 42°; C3-N4-C5-C6 169°; C5-C6-N7-O8 0°; C2-C3-N10-C11 -73°; hydrogen bond N4-H···O8 1.93 Å	6.38
4	C1-C2-C3-N4 23°; C2-C3-N4-C5 53°; C3-N4-C5-C6 169°; C5-C6-N7-O8 -180°; C2-C3-N10-C11 -64°; hydrogen bond N4-H···O9 1.93 Å	7.31